## Calculated reaction enthalpies from bond strengths (isolated molecules, 298.15 K, bond dissociation enthalpies in kcal/mol, ±0.5 kcal/mol)

CN(O)c1ncccn1 + hydrogen chloride, Cl -> CN(O)c1ncc(Cl)cn1 + hydrogen, [H][H]; broken C-H in CN(O)c1ncccn1 116.3, Cl-H in hydrogen chloride, Cl 103.0; formed C-Cl in CN(O)c1ncc(Cl)cn1 97.8, H-H in hydrogen, [H][H] 104.1; ΔH 219.3 - 201.9 = 17.4 kcal/mol